## Enthalpies of isomers of C11H13F3S, computed (gas phase, 298.15 K, ±0.011 eV)

isomer: relative enthalpy (eV)
- FC(F)(F)[C@H]1CC[C@H](c2cccs2)CC1: 0.000
- FC(F)(F)[C@H]1CC[C@@H](c2cccs2)CC1: 0.099